Isomers (calculated, isolated molecules, 298.15 K)

**C5H7ClO2S (±0.19 kcal/mol)**

{"isomer": "CSCC(=O)/C=C(/O)Cl", "delta_h_relative_to_the_lowest_isomer_listed_kcal_per_mol": 11.3}
{"isomer": "CSCC(=O)/C=C(\\O)Cl", "delta_h_relative_to_the_lowest_isomer_listed_kcal_per_mol": 0.0}

**C13H20N4 (±0.3 kcal/mol)**

{"isomer": "c1ccc(NC[C@H]2CCN[C@H]3NCN[C@@H]23)cc1", "delta_h_relative_to_the_lowest_isomer_listed_kcal_per_mol": 0.0}
{"isomer": "c1ccc(NC[C@H]2CCN[C@H]3NCN[C@H]23)cc1", "delta_h_relative_to_the_lowest_isomer_listed_kcal_per_mol": 3.8}
{"isomer": "c1ccc(NC[C@H]2CCN[C@@H]3NCN[C@@H]23)cc1", "delta_h_relative_to_the_lowest_isomer_listed_kcal_per_mol": 6.8}
{"isomer": "c1ccc(NC[C@H]2CCN[C@@H]3NCN[C@H]23)cc1", "delta_h_relative_to_the_lowest_isomer_listed_kcal_per_mol": 1.4}

**C9H14O2 (±0.2 kcal/mol)**

{"isomer": "C=C(C)[C@H]1CC[C@@H](C(=O)O)C1", "delta_h_relative_to_the_lowest_isomer_listed_kcal_per_mol": 0.0}
{"isomer": "C=C(C)[C@H]1CC[C@H](C(=O)O)C1", "delta_h_relative_to_the_lowest_isomer_listed_kcal_per_mol": 0.0}

**C11H13F3NP (±0.7 kcal/mol)**

{"isomer": "CP(C)/C=N/Cc1ccc(C(F)(F)F)cc1", "delta_h_relative_to_the_lowest_isomer_listed_kcal_per_mol": 7.3}
{"isomer": "CP(C)C(=N)Cc1ccc(C(F)(F)F)cc1", "delta_h_relative_to_the_lowest_isomer_listed_kcal_per_mol": 0.0}

**C7H10O3 (±0.5 kcal/mol)**

{"isomer": "COC(=O)C/C=C/CC=O", "delta_h_relative_to_the_lowest_isomer_listed_kcal_per_mol": 10.3}
{"isomer": "C#CCOC(=O)CCCO", "delta_h_relative_to_the_lowest_isomer_listed_kcal_per_mol": 35.1}
{"isomer": "CC#CCOC(=O)CCO", "delta_h_relative_to_the_lowest_isomer_listed_kcal_per_mol": 29.6}
{"isomer": "CC(=O)OC/C=C/CC=O", "delta_h_relative_to_the_lowest_isomer_listed_kcal_per_mol": 8.0}
{"isomer": "C=CC[C@H](CC=O)C(=O)O", "delta_h_relative_to_the_lowest_isomer_listed_kcal_per_mol": 0.0}
{"isomer": "CC#CCOC(=O)COC", "delta_h_relative_to_the_lowest_isomer_listed_kcal_per_mol": 44.5}

**C8H13NO (±0.2 kcal/mol)**

{"isomer": "C=C/C=C\\N[C@H](C=C)CO", "delta_h_relative_to_the_lowest_isomer_listed_kcal_per_mol": 1.3}
{"isomer": "C=C/C=C/N[C@H](C=C)CO", "delta_h_relative_to_the_lowest_isomer_listed_kcal_per_mol": 0.0}

**C5H6BBrF4O3 (±0.2 kcal/mol)**

{"isomer": "OB(O)[C@]1(Br)C[C@@H](OC(F)(F)F)[C@H]1F", "delta_h_relative_to_the_lowest_isomer_listed_kcal_per_mol": 5.3}
{"isomer": "OB(O)[C@]1(Br)C[C@@H](OC(F)(F)F)[C@@H]1F", "delta_h_relative_to_the_lowest_isomer_listed_kcal_per_mol": 0.0}
{"isomer": "OB(O)[C@]1(Br)C[C@H](OC(F)(F)F)[C@@H]1F", "delta_h_relative_to_the_lowest_isomer_listed_kcal_per_mol": 3.4}
{"isomer": "OB(O)[C@]1(Br)C[C@H](OC(F)(F)F)[C@H]1F", "delta_h_relative_to_the_lowest_isomer_listed_kcal_per_mol": 1.8}

**C9H13NO2 (±0.2 kcal/mol)**

{"isomer": "C=C/C=C(\\CC(C)=O)C(=O)CN", "delta_h_relative_to_the_lowest_isomer_listed_kcal_per_mol": 0.0}
{"isomer": "C=C/C=C(/CC(C)=O)C(=O)CN", "delta_h_relative_to_the_lowest_isomer_listed_kcal_per_mol": 2.9}